## Reaction enthalpies from bond strengths (calculated, isolated molecules, 298.15 K, bond dissociation enthalpies in kcal/mol, machine-learned potential, ±0.5 kcal/mol)

C=CCC=CCC(=O)O + ammonia (N) -> glycine (NCC(=O)O) + C=CCC=C; broken C-C in C=CCC=CCC(=O)O 97.1, N-H in ammonia (N) 107.2; formed C-N in glycine (NCC(=O)O) 82.4, C-H in C=CCC=C 111.2; ΔH 204.3 - 193.6 = 10.7 kcal/mol